# Bond dissociation enthalpy by substituent, computed (isolated molecules, 298.15 K, ±0.6 kcal/mol)

| substituent | molecule | product | bond dissociation enthalpy (kcal/mol) |
| --- | --- | --- | --- |
| methoxy | COCC(=O)c1cccc(C(=O)O)c1 | COC[C]=O + O=C(O)c1c[c]ccc1 | 97.0 |
| acetoxy | CC(=O)OCC(=O)c1cccc(C(=O)O)c1 | CC(=O)OC[C]=O + O=C(O)c1c[c]ccc1 | 98.5 |
| ethynyl | C#CCC(=O)c1cccc(C(=O)O)c1 | C#CC[C]=O + O=C(O)c1c[c]ccc1 | 98.8 |
| cyclopropyl | O=C(O)c1cccc(C(=O)CC2CC2)c1 | O=C(O)c1c[c]ccc1 + O=[C]CC1CC1 | 98.0 |
| ethyl | CCCC(=O)c1cccc(C(=O)O)c1 | CCC[C]=O + O=C(O)c1c[c]ccc1 | 98.2 |
| cyano | N#CCC(=O)c1cccc(C(=O)O)c1 | N#CC[C]=O + O=C(O)c1c[c]ccc1 | 99.5 |
| fluoro | O=C(O)c1cccc(C(=O)CF)c1 | O=C(O)c1c[c]ccc1 + O=[C]CF | 97.4 |
| H | CC(=O)c1cccc(C(=O)O)c1 | C[C]=O + O=C(O)c1c[c]ccc1 | 98.1 |
| dimethylamino | CN(C)CC(=O)c1cccc(C(=O)O)c1 | CN(C)C[C]=O + O=C(O)c1c[c]ccc1 | 96.5 |
| acetamido | CC(=O)NCC(=O)c1cccc(C(=O)O)c1 | CC(=O)NC[C]=O + O=C(O)c1c[c]ccc1 | 100.6 |
| hydroxymethyl | O=C(O)c1cccc(C(=O)CCO)c1 | O=C(O)c1c[c]ccc1 + O=[C]CCO | 99.3 |
| methyl | CCC(=O)c1cccc(C(=O)O)c1 | CC[C]=O + O=C(O)c1c[c]ccc1 | 98.2 |
| amino | NCC(=O)c1cccc(C(=O)O)c1 | NC[C]=O + O=C(O)c1c[c]ccc1 | 97.6 |
| methoxycarbonyl | COC(=O)CC(=O)c1cccc(C(=O)O)c1 | COC(=O)C[C]=O + O=C(O)c1c[c]ccc1 | 98.8 |
| phenyl | O=C(O)c1cccc(C(=O)Cc2ccccc2)c1 | O=C(O)c1c[c]ccc1 + O=[C]Cc1ccccc1 | 98.9 |
| bromo | O=C(O)c1cccc(C(=O)CBr)c1 | O=C(O)c1c[c]ccc1 + O=[C]CBr | 97.2 |
| chloro | O=C(O)c1cccc(C(=O)CCl)c1 | O=C(O)c1c[c]ccc1 + O=[C]CCl | 97.3 |
| isopropyl | CC(C)CC(=O)c1cccc(C(=O)O)c1 | CC(C)C[C]=O + O=C(O)c1c[c]ccc1 | 98.0 |
| carboxy | O=C(O)CC(=O)c1cccc(C(=O)O)c1 | O=[C]CC(=O)O + O=C(O)c1c[c]ccc1 | 98.9 |
| trifluoromethyl | O=C(O)c1cccc(C(=O)CC(F)(F)F)c1 | O=C(O)c1c[c]ccc1 + O=[C]CC(F)(F)F | 98.2 |

| substituent | molecule | product | bond dissociation enthalpy (kcal/mol) |
| --- | --- | --- | --- |
| cyclobutyl | OCC(CC1CCC1)C1CCC1 | [O]CC(CC1CCC1)C1CCC1 + [H] | 104.1 |
| methylthio | CSC(CO)CC1CCC1 | CSC(C[O])CC1CCC1 + [H] | 106.0 |
| H | OCCCC1CCC1 | [O]CCCC1CCC1 + [H] | 104.5 |
| hydroxymethyl | OCC(CO)CC1CCC1 | [O]CC(CO)CC1CCC1 + [H] | 105.0 |
| methoxy | COC(CO)CC1CCC1 | COC(C[O])CC1CCC1 + [H] | 105.2 |
| cyanomethyl | N#CCC(CO)CC1CCC1 | N#CCC(C[O])CC1CCC1 + [H] | 104.8 |
| hydroxy | OCC(O)CC1CCC1 | [O]CC(O)CC1CCC1 + [H] | 105.9 |

| substituent | molecule | product | bond dissociation enthalpy (kcal/mol) |
| --- | --- | --- | --- |
| acetamido | CC(=O)Nc1cccc(CCC(N)=O)c1 | CC(=O)Nc1[c]ccc(CCC(N)=O)c1 + [H] | 113.6 |
| methoxy | COc1cccc(CCC(N)=O)c1 | COc1[c]ccc(CCC(N)=O)c1 + [H] | 113.4 |
| ethynyl | C#Cc1cccc(CCC(N)=O)c1 | C#Cc1[c]ccc(CCC(N)=O)c1 + [H] | 114.1 |
| chloro | NC(=O)CCc1cccc(Cl)c1 | NC(=O)CCc1cc[c]c(Cl)c1 + [H] | 114.6 |
| tert-butyl | CC(C)(C)c1cccc(CCC(N)=O)c1 | CC(C)(C)c1[c]ccc(CCC(N)=O)c1 + [H] | 111.5 |
| hydroxy | NC(=O)CCc1cccc(O)c1 | NC(=O)CCc1cc[c]c(O)c1 + [H] | 114.0 |
| cyclopropyl | NC(=O)CCc1cccc(C2CC2)c1 | NC(=O)CCc1cc[c]c(C2CC2)c1 + [H] | 112.2 |
| trifluoromethyl | NC(=O)CCc1cccc(C(F)(F)F)c1 | NC(=O)CCc1cc[c]c(C(F)(F)F)c1 + [H] | 114.3 |
| methyl | Cc1cccc(CCC(N)=O)c1 | Cc1[c]ccc(CCC(N)=O)c1 + [H] | 112.7 |
| carboxy | NC(=O)CCc1cccc(C(=O)O)c1 | NC(=O)CCc1cc[c]c(C(=O)O)c1 + [H] | 114.0 |
| carbamoyl | NC(=O)CCc1cccc(C(N)=O)c1 | NC(=O)CCc1cc[c]c(C(N)=O)c1 + [H] | 111.8 |
| benzyl | NC(=O)CCc1cccc(Cc2ccccc2)c1 | NC(=O)CCc1cc[c]c(Cc2ccccc2)c1 + [H] | 112.8 |
| formyl | NC(=O)CCc1cccc(C=O)c1 | NC(=O)CCc1cc[c]c(C=O)c1 + [H] | 113.5 |
| dimethylamino | CN(C)c1cccc(CCC(N)=O)c1 | CN(C)c1[c]ccc(CCC(N)=O)c1 + [H] | 111.4 |
| mercapto | NC(=O)CCc1cccc(S)c1 | NC(=O)CCc1cc[c]c(S)c1 + [H] | 113.4 |
| phenyl | NC(=O)CCc1cccc(-c2ccccc2)c1 | NC(=O)CCc1cc[c]c(-c2ccccc2)c1 + [H] | 112.6 |
| amino | NC(=O)CCc1cccc(N)c1 | NC(=O)CCc1cc[c]c(N)c1 + [H] | 113.4 |
| H | NC(=O)CCc1ccccc1 | NC(=O)CCc1cc[c]cc1 + [H] | 112.8 |
| methylthio | CSc1cccc(CCC(N)=O)c1 | CSc1[c]ccc(CCC(N)=O)c1 + [H] | 113.4 |
| isopropyl | CC(C)c1cccc(CCC(N)=O)c1 | CC(C)c1[c]ccc(CCC(N)=O)c1 + [H] | 112.7 |